Computed bond dissociation enthalpy by substituent (gas phase, 298.15 K, ±2 kJ/mol)

| substituent | molecule | product | bond dissociation enthalpy (kJ/mol) |
| --- | --- | --- | --- |
| vinyl | C=CCC(=O)Nc1cccc(C=C)c1 | C=CCC(=O)Nc1[c]c(C=C)ccc1 + [H] | 471 |
| cyclopropyl | C=CCC(=O)Nc1cccc(C2CC2)c1 | C=CCC(=O)Nc1[c]c(C2CC2)ccc1 + [H] | 472 |
| ethynyl | C#Cc1cccc(NC(=O)CC=C)c1 | C#Cc1[c]c(NC(=O)CC=C)ccc1 + [H] | 479 |
| fluoro | C=CCC(=O)Nc1cccc(F)c1 | C=CCC(=O)Nc1[c]c(F)ccc1 + [H] | 484 |
| chloro | C=CCC(=O)Nc1cccc(Cl)c1 | C=CCC(=O)Nc1[c]c(Cl)ccc1 + [H] | 481 |

| substituent | molecule | product | bond dissociation enthalpy (kJ/mol) |
| --- | --- | --- | --- |
| fluoro | CC1CCN(F)CC1 | CC1C[CH]N(F)CC1 + [H] | 402 |
| methoxycarbonyl | COC(=O)N1CCC(C)CC1 | COC(=O)N1[CH]CC(C)CC1 + [H] | 392 |
| aminomethyl | CC1CCN(CN)CC1 | CC1C[CH]N(CN)CC1 + [H] | 383 |
| hydroxy | CC1CCN(O)CC1 | CC1C[CH]N(O)CC1 + [H] | 398 |
| amino | CC1CCN(N)CC1 | CC1C[CH]N(N)CC1 + [H] | 388 |

| substituent | molecule | product | bond dissociation enthalpy (kJ/mol) |
| --- | --- | --- | --- |
| trifluoromethoxy | CSCC(F)OC(F)(F)F | CS[CH]C(F)OC(F)(F)F + [H] | 397 |
| 2-oxopropyl | CSCC(F)CC(C)=O | CS[CH]C(F)CC(C)=O + [H] | 395 |
| cyanomethyl | CSCC(F)CC#N | CS[CH]C(F)CC#N + [H] | 389 |
| H | CSCCF | CS[CH]CF + [H] | 386 |
| fluoro | CSCC(F)F | CS[CH]C(F)F + [H] | 393 |